## Conformers (computed, isolated molecules, atoms numbered as in the SMILES, hydrogens last, ±0.1 kcal/mol)

### CC(C)[C@H]1CCC[C@@H](F)CC1

conformer: shape; energy above the lowest (kcal/mol)
1: C1-C2-C4-C5 61°; 0.00
2: C1-C2-C4-C5 -60°; 0.43
3: C1-C2-C4-C5 173°; 0.73
4: C1-C2-C4-C5 -173°; 1.12
5: C1-C2-C4-C5 51°; 2.54

### CCC[C@](N)(O)c1ccco1

conformer: shape | energy above the lowest (kcal/mol)
1: C1-C2-C3-C4 -180°; C2-C3-C4-N5 -61°; C3-C4-N5-H19 -173°; C3-C4-O6-H21 -72°; C3-C4-C7-C8 -109° | 0.00
2: C1-C2-C3-C4 174°; C2-C3-C4-N5 61°; C3-C4-N5-H19 -175°; C3-C4-O6-H21 -75°; C3-C4-C7-C8 -105° | 0.56
3: C1-C2-C3-C4 -90°; C2-C3-C4-N5 -65°; C3-C4-N5-H19 -173°; C3-C4-O6-H21 -71°; C3-C4-C7-C8 -108° | 0.89
4: C1-C2-C3-C4 -178°; C2-C3-C4-N5 -61°; C3-C4-N5-H19 64°; C3-C4-O6-H21 178°; C3-C4-C7-C8 -142° | 1.02
5: C1-C2-C3-C4 177°; C2-C3-C4-N5 57°; C3-C4-N5-H19 168°; C3-C4-O6-H21 80°; C3-C4-C7-C8 122° | 1.30